# Calculated heats of reaction (gas phase, 298.15 K, machine-learned potential, ±0.7 kcal/mol)

reaction	ΔH (kcal/mol)
C=CCCC(C)C(F)(F)F + BrBr = CC(CCC(Br)CBr)C(F)(F)F	-29.3
C=CCCC(C)C=O + C=CC=C = CC(C=O)CCC1CC=CCC1	-39.0
C=CCCC(C)CC + Br = CCC(C)CCCCBr	-16.9
C=CCCC(C)N + C=CC=C = CC(N)CCC1CC=CCC1	-38.9